## Bond lengths and angles, calculated (isolated molecules, atoms numbered as in the SMILES, hydrogens last)

### N#Cc1ccc([C@H]2NC(=O)[C@H]2C2CCC2)cc1

{"bond": "N1#C2", "length_angstrom": 1.158}
{"bond": "C2-C3", "length_angstrom": 1.434}
{"bond": "C3:C4", "length_angstrom": 1.397}
{"bond": "C4:C5", "length_angstrom": 1.385}
{"bond": "C5:C6", "length_angstrom": 1.396}
{"bond": "C6-C7", "length_angstrom": 1.501}
{"bond": "C7-N8", "length_angstrom": 1.461}
{"bond": "N8-C9", "length_angstrom": 1.373}
{"bond": "C9=O10", "length_angstrom": 1.202}
{"bond": "C9-C11", "length_angstrom": 1.537}
{"bond": "C11-C12", "length_angstrom": 1.509}
{"bond": "C12-C13", "length_angstrom": 1.547}
{"bond": "C13-C14", "length_angstrom": 1.544}
{"bond": "C14-C15", "length_angstrom": 1.544}
{"bond": "C6:C16", "length_angstrom": 1.392}
{"bond": "C16:C17", "length_angstrom": 1.389}
{"bond": "C17:C3", "length_angstrom": 1.394}
{"bond": "C11-C7", "length_angstrom": 1.571}
{"bond": "C15-C12", "length_angstrom": 1.549}
{"bond": "C4-H18", "length_angstrom": 1.080}
{"bond": "C5-H19", "length_angstrom": 1.083}
{"bond": "C7-H20", "length_angstrom": 1.092}
{"bond": "N8-H21", "length_angstrom": 1.007}
{"bond": "C11-H22", "length_angstrom": 1.091}
{"bond": "C12-H23", "length_angstrom": 1.093}
{"bond": "C13-H24", "length_angstrom": 1.088}
{"bond": "C13-H25", "length_angstrom": 1.089}
{"bond": "C14-H26", "length_angstrom": 1.087}
{"bond": "C14-H27", "length_angstrom": 1.089}
{"bond": "C15-H28", "length_angstrom": 1.091}
{"bond": "C15-H29", "length_angstrom": 1.087}
{"bond": "C16-H30", "length_angstrom": 1.081}
{"bond": "C17-H31", "length_angstrom": 1.080}

{"angle": "N1-C2-C3", "value_degrees": 179.9}
{"angle": "C2-C3-C4", "value_degrees": 119.9}
{"angle": "C2-C3-C17", "value_degrees": 120.0}
{"angle": "C4-C3-C17", "value_degrees": 120.1}
{"angle": "C3-C4-C5", "value_degrees": 119.5}
{"angle": "C4-C5-C6", "value_degrees": 120.8}
{"angle": "C5-C6-C7", "value_degrees": 118.7}
{"angle": "C5-C6-C16", "value_degrees": 119.2}
{"angle": "C7-C6-C16", "value_degrees": 122.1}
{"angle": "C6-C7-N8", "value_degrees": 116.3}
{"angle": "C6-C7-C11", "value_degrees": 117.4}
{"angle": "N8-C7-C11", "value_degrees": 87.3}
{"angle": "C7-N8-C9", "value_degrees": 95.7}
{"angle": "N8-C9-O10", "value_degrees": 132.3}

### N#Cc1ccc([C@H]2NC(=O)[C@@H]2C2CCC2)cc1

{"bond": "N1#C2", "length_angstrom": 1.158}
{"bond": "C2-C3", "length_angstrom": 1.434}
{"bond": "C3:C4", "length_angstrom": 1.397}
{"bond": "C4:C5", "length_angstrom": 1.386}
{"bond": "C5:C6", "length_angstrom": 1.395}
{"bond": "C6-C7", "length_angstrom": 1.499}
{"bond": "C7-N8", "length_angstrom": 1.464}
{"bond": "N8-C9", "length_angstrom": 1.373}
{"bond": "C9=O10", "length_angstrom": 1.202}
{"bond": "C9-C11", "length_angstrom": 1.539}
{"bond": "C11-C12", "length_angstrom": 1.508}
{"bond": "C12-C13", "length_angstrom": 1.547}
{"bond": "C13-C14", "length_angstrom": 1.544}
{"bond": "C14-C15", "length_angstrom": 1.545}
{"bond": "C6:C16", "length_angstrom": 1.394}
{"bond": "C16:C17", "length_angstrom": 1.388}
{"bond": "C17:C3", "length_angstrom": 1.395}
{"bond": "C11-C7", "length_angstrom": 1.564}
{"bond": "C15-C12", "length_angstrom": 1.548}
{"bond": "C4-H18", "length_angstrom": 1.080}
{"bond": "C5-H19", "length_angstrom": 1.081}
{"bond": "C7-H20", "length_angstrom": 1.092}
{"bond": "N8-H21", "length_angstrom": 1.008}
{"bond": "C11-H22", "length_angstrom": 1.091}
{"bond": "C12-H23", "length_angstrom": 1.092}
{"bond": "C13-H24", "length_angstrom": 1.089}
{"bond": "C13-H25", "length_angstrom": 1.088}
{"bond": "C14-H26", "length_angstrom": 1.087}
{"bond": "C14-H27", "length_angstrom": 1.089}
{"bond": "C15-H28", "length_angstrom": 1.091}
{"bond": "C15-H29", "length_angstrom": 1.088}
{"bond": "C16-H30", "length_angstrom": 1.082}
{"bond": "C17-H31", "length_angstrom": 1.080}

{"angle": "N1-C2-C3", "value_degrees": 179.9}
{"angle": "C2-C3-C4", "value_degrees": 120.0}
{"angle": "C2-C3-C17", "value_degrees": 119.9}
{"angle": "C4-C3-C17", "value_degrees": 120.2}
{"angle": "C3-C4-C5", "value_degrees": 119.8}
{"angle": "C4-C5-C6", "value_degrees": 120.5}
{"angle": "C5-C6-C7", "value_degrees": 121.0}
{"angle": "C5-C6-C16", "value_degrees": 119.2}
{"angle": "C7-C6-C16", "value_degrees": 119.7}
{"angle": "C6-C7-N8", "value_degrees": 116.3}
{"angle": "C6-C7-C11", "value_degrees": 117.3}
{"angle": "N8-C7-C11", "value_degrees": 87.2}
{"angle": "C7-N8-C9", "value_degrees": 95.6}
{"angle": "N8-C9-O10", "value_degrees": 132.4}

### N#Cc1ccc([C@H]2NC(=O)[C@H]2S)cc1

{"bond": "N1#C2", "length_angstrom": 1.158}
{"bond": "C2-C3", "length_angstrom": 1.434}
{"bond": "C3:C4", "length_angstrom": 1.395}
{"bond": "C4:C5", "length_angstrom": 1.388}
{"bond": "C5:C6", "length_angstrom": 1.393}
{"bond": "C6-C7", "length_angstrom": 1.498}
{"bond": "C7-N8", "length_angstrom": 1.458}
{"bond": "N8-C9", "length_angstrom": 1.372}
{"bond": "C9=O10", "length_angstrom": 1.197}
{"bond": "C9-C11", "length_angstrom": 1.543}
{"bond": "C11-S12", "length_angstrom": 1.784}
{"bond": "C6:C13", "length_angstrom": 1.395}
{"bond": "C13:C14", "length_angstrom": 1.385}
{"bond": "C14:C3", "length_angstrom": 1.397}
{"bond": "C11-C7", "length_angstrom": 1.577}
{"bond": "C4-H15", "length_angstrom": 1.080}
{"bond": "C5-H16", "length_angstrom": 1.081}
{"bond": "C7-H17", "length_angstrom": 1.091}
{"bond": "N8-H18", "length_angstrom": 1.007}
{"bond": "C11-H19", "length_angstrom": 1.089}
{"bond": "S12-H20", "length_angstrom": 1.338}
{"bond": "C13-H21", "length_angstrom": 1.082}
{"bond": "C14-H22", "length_angstrom": 1.080}

{"angle": "N1-C2-C3", "value_degrees": 179.9}
{"angle": "C2-C3-C4", "value_degrees": 119.9}
{"angle": "C2-C3-C14", "value_degrees": 119.9}
{"angle": "C4-C3-C14", "value_degrees": 120.1}
{"angle": "C3-C4-C5", "value_degrees": 119.8}
{"angle": "C4-C5-C6", "value_degrees": 120.5}
{"angle": "C5-C6-C7", "value_degrees": 121.7}
{"angle": "C5-C6-C13", "value_degrees": 119.3}
{"angle": "C7-C6-C13", "value_degrees": 119.0}
{"angle": "C6-C7-N8", "value_degrees": 116.1}
{"angle": "C6-C7-C11", "value_degrees": 117.2}
{"angle": "N8-C7-C11", "value_degrees": 86.5}
{"angle": "C7-N8-C9", "value_degrees": 97.0}
{"angle": "N8-C9-O10", "value_degrees": 133.1}

### N#Cc1ccc([C@H]2NC(=O)[C@H]2[N+](=O)[O-])cc1

{"bond": "N1#C2", "length_angstrom": 1.158}
{"bond": "C2-C3", "length_angstrom": 1.435}
{"bond": "C3:C4", "length_angstrom": 1.396}
{"bond": "C4:C5", "length_angstrom": 1.386}
{"bond": "C5:C6", "length_angstrom": 1.395}
{"bond": "C6-C7", "length_angstrom": 1.501}
{"bond": "C7-N8", "length_angstrom": 1.462}
{"bond": "N8-C9", "length_angstrom": 1.369}
{"bond": "C9=O10", "length_angstrom": 1.194}
{"bond": "C9-C11", "length_angstrom": 1.545}
{"bond": "C11-N12", "length_angstrom": 1.480}
{"bond": "N12=O13", "length_angstrom": 1.221}
{"bond": "N12-O14", "length_angstrom": 1.220}
{"bond": "C6:C15", "length_angstrom": 1.393}
{"bond": "C15:C16", "length_angstrom": 1.388}
{"bond": "C16:C3", "length_angstrom": 1.395}
{"bond": "C11-C7", "length_angstrom": 1.567}
{"bond": "C4-H17", "length_angstrom": 1.080}
{"bond": "C5-H18", "length_angstrom": 1.082}
{"bond": "C7-H19", "length_angstrom": 1.090}
{"bond": "N8-H20", "length_angstrom": 1.007}
{"bond": "C11-H21", "length_angstrom": 1.083}
{"bond": "C15-H22", "length_angstrom": 1.080}
{"bond": "C16-H23", "length_angstrom": 1.080}

{"angle": "N1-C2-C3", "value_degrees": 179.7}
{"angle": "C2-C3-C4", "value_degrees": 119.8}
{"angle": "C2-C3-C16", "value_degrees": 119.9}
{"angle": "C4-C3-C16", "value_degrees": 120.3}
{"angle": "C3-C4-C5", "value_degrees": 119.4}
{"angle": "C4-C5-C6", "value_degrees": 120.6}
{"angle": "C5-C6-C7", "value_degrees": 118.7}
{"angle": "C5-C6-C15", "value_degrees": 119.7}
{"angle": "C7-C6-C15", "value_degrees": 121.6}
{"angle": "C6-C7-N8", "value_degrees": 117.0}
{"angle": "C6-C7-C11", "value_degrees": 118.0}
{"angle": "N8-C7-C11", "value_degrees": 86.5}
{"angle": "C7-N8-C9", "value_degrees": 96.8}
{"angle": "N8-C9-O10", "value_degrees": 134.1}

### NC(=O)[C@H]1C(=O)N[C@@H]1Br

{"bond": "N1-C2", "length_angstrom": 1.355}
{"bond": "C2=O3", "length_angstrom": 1.213}
{"bond": "C2-C4", "length_angstrom": 1.516}
{"bond": "C4-C5", "length_angstrom": 1.539}
{"bond": "C5=O6", "length_angstrom": 1.201}
{"bond": "C5-N7", "length_angstrom": 1.370}
{"bond": "N7-C8", "length_angstrom": 1.442}
{"bond": "C8-Br9", "length_angstrom": 1.945}
{"bond": "C8-C4", "length_angstrom": 1.537}
{"bond": "N1-H10", "length_angstrom": 1.007}
{"bond": "N1-H11", "length_angstrom": 1.004}
{"bond": "C4-H12", "length_angstrom": 1.087}
{"bond": "N7-H13", "length_angstrom": 1.006}
{"bond": "C8-H14", "length_angstrom": 1.083}

{"angle": "N1-C2-O3", "value_degrees": 124.7}
{"angle": "N1-C2-C4", "value_degrees": 113.1}
{"angle": "O3-C2-C4", "value_degrees": 122.2}
{"angle": "C2-C4-C5", "value_degrees": 114.8}
{"angle": "C2-C4-C8", "value_degrees": 116.1}
{"angle": "C5-C4-C8", "value_degrees": 85.3}
{"angle": "C4-C5-O6", "value_degrees": 135.1}
{"angle": "C4-C5-N7", "value_degrees": 90.8}
{"angle": "O6-C5-N7", "value_degrees": 134.0}
{"angle": "C5-N7-C8", "value_degrees": 95.6}
{"angle": "N7-C8-Br9", "value_degrees": 114.2}
{"angle": "N7-C8-C4", "value_degrees": 88.3}
{"angle": "Br9-C8-C4", "value_degrees": 114.9}

### NC(=O)[C@H]1C(=O)N[C@@H]1CF

{"bond": "N1-C2", "length_angstrom": 1.352}
{"bond": "C2=O3", "length_angstrom": 1.215}
{"bond": "C2-C4", "length_angstrom": 1.513}
{"bond": "C4-C5", "length_angstrom": 1.539}
{"bond": "C5=O6", "length_angstrom": 1.205}
{"bond": "C5-N7", "length_angstrom": 1.361}
{"bond": "N7-C8", "length_angstrom": 1.471}
{"bond": "C8-C9", "length_angstrom": 1.500}
{"bond": "C9-F10", "length_angstrom": 1.387}
{"bond": "C8-C4", "length_angstrom": 1.543}
{"bond": "N1-H11", "length_angstrom": 1.004}
{"bond": "N1-H12", "length_angstrom": 1.007}
{"bond": "C4-H13", "length_angstrom": 1.090}
{"bond": "N7-H14", "length_angstrom": 1.006}
{"bond": "C8-H15", "length_angstrom": 1.088}
{"bond": "C9-H16", "length_angstrom": 1.089}
{"bond": "C9-H17", "length_angstrom": 1.090}

{"angle": "N1-C2-O3", "value_degrees": 124.7}
{"angle": "N1-C2-C4", "value_degrees": 113.5}
{"angle": "O3-C2-C4", "value_degrees": 121.8}
{"angle": "C2-C4-C5", "value_degrees": 116.7}
{"angle": "C2-C4-C8", "value_degrees": 117.1}
{"angle": "C5-C4-C8", "value_degrees": 85.7}
{"angle": "C4-C5-O6", "value_degrees": 134.4}
{"angle": "C4-C5-N7", "value_degrees": 91.4}
{"angle": "O6-C5-N7", "value_degrees": 134.2}
{"angle": "C5-N7-C8", "value_degrees": 95.4}
{"angle": "N7-C8-C9", "value_degrees": 114.5}
{"angle": "N7-C8-C4", "value_degrees": 87.2}
{"angle": "C9-C8-C4", "value_degrees": 115.9}
{"angle": "C8-C9-F10", "value_degrees": 109.0}